Geometry and vibrations, computed (isolated molecules, Å, at the energy minimum)

Brc1cnoc1, C3H2BrNO:

Vibrational wavenumbers, cm⁻¹: 225, 244, 368, 591, 643, 837, 887, 894, 918, 974, 1142, 1158, 1254, 1360, 1468, 1609, 3263, 3289
Zero-point energy: 126.3 kJ/mol
Entropy at 298.15 K (vibrations below 60 cm^-1 counted as 60): 313.6 J/(mol K)
Rotational constants (GHz): 9.644, 1.265, 1.119

8
Brc1cnoc1 C3H2BrNO
H -0.907 -1.141 -1.570
Br -0.851 -1.695 1.675
C -0.218 -0.439 0.459
C 0.508 0.675 0.709
O 0.766 1.314 -0.441
H 0.895 1.115 1.609
N 0.194 0.604 -1.493
C -0.387 -0.432 -0.949

Brc1n[nH]c(NCCc2ccc3nccnc3c2)n1, C12H11BrN6:

Vibrational wavenumbers, cm⁻¹: 12, 22, 40, 65, 74, 131, 177, 180, 189, 270, 294, 320, 338, 360, 392, 415, 422, 436, 470, 494, 523, 552, 559, 585, 614, 684, 688, 712, 752, 766, 783, 809, 845, 885, 891, 918, 924, 962, 977, 988, 991, 997, 1040, 1042, 1086, 1120, 1136, 1151, 1164, 1202, 1230, 1244, 1259, 1288, 1290, 1319, 1325, 1367, 1392, 1397, 1404, 1444, 1454, 1472, 1484, 1488, 1500, 1538, 1562, 1607, 1610, 1640, 1667, 3058, 3072, 3113, 3132, 3165, 3170, 3181, 3181, 3205, 3592, 3677
Zero-point energy: 598.0 kJ/mol
Entropy at 298.15 K (vibrations below 60 cm^-1 counted as 60): 534.5 J/(mol K)
Rotational constants (GHz): 0.848, 0.112, 0.107

30
Brc1n[nH]c(NCCc2ccc3nccnc3c2)n1 C12H11BrN6
C 2.474 0.477 0.746
C -4.121 -0.616 -1.845
H -1.828 -3.008 0.387
H -3.481 1.317 0.387
N 2.732 2.836 0.251
C 2.074 1.656 0.072
C -0.126 -2.015 -0.497
H -0.679 -2.372 1.565
N -2.008 -0.994 0.820
N -3.501 0.542 -0.250
H 4.290 3.728 1.237
H 0.685 2.513 -1.322
C 4.153 1.623 1.749
H 5.003 1.649 2.420
C 0.969 1.606 -0.808
H -0.542 0.384 -1.678
N -3.228 -1.412 -1.197
C 0.298 0.425 -0.995
N -4.336 0.572 -1.337
Br -4.989 -1.177 -3.389
C -2.865 -0.643 -0.184
N 3.538 0.476 1.599
C 1.761 -0.724 0.536
H 2.096 -1.608 1.065
C 0.686 -0.763 -0.320
H 0.521 -2.893 -0.478
C -1.172 -2.171 0.615
H -1.521 -0.214 1.232
C 3.749 2.804 1.076
H -0.637 -1.998 -1.459